Conformers (computed, gas phase, atoms numbered as in the SMILES, hydrogens last, ±0.4 kJ/mol):

**C=C(O)CO/C=C/[N+](=O)[O-]**

conformer: shape | energy above the lowest (kJ/mol)
1: C1-C2-O3-H13 -4°; C1-C2-C4-O5 -11°; C2-C4-O5-C6 -80°; C4-O5-C6-C7 4°; C6-C7-N8-O9 1° | 0.0
2: C1-C2-O3-H13 4°; C1-C2-C4-O5 -115°; C2-C4-O5-C6 -178°; C4-O5-C6-C7 0°; C6-C7-N8-O9 -179° | 0.6
3: C1-C2-O3-H13 -159°; C1-C2-C4-O5 136°; C2-C4-O5-C6 177°; C4-O5-C6-C7 2°; C6-C7-N8-O9 -179° | 0.6
4: C1-C2-O3-H13 6°; C1-C2-C4-O5 -115°; C2-C4-O5-C6 -83°; C4-O5-C6-C7 174°; C6-C7-N8-O9 180° | 2.3
5: C1-C2-O3-H13 -4°; C1-C2-C4-O5 117°; C2-C4-O5-C6 -68°; C4-O5-C6-C7 179°; C6-C7-N8-O9 0° | 3.2

**C=C(O)CO/C=C\c1cccs1**

1: C1-C2-O3-H15 -159°; C1-C2-C4-O5 140°; C2-C4-O5-C6 169°; C4-O5-C6-C7 -163°; C6-C7-C8-C9 176° | 0.0
2: C1-C2-O3-H15 164°; C1-C2-C4-O5 -139°; C2-C4-O5-C6 69°; C4-O5-C6-C7 -175°; C6-C7-C8-C9 -6° | 2.0
3: C1-C2-O3-H15 162°; C1-C2-C4-O5 -141°; C2-C4-O5-C6 72°; C4-O5-C6-C7 -151°; C6-C7-C8-C9 -12° | 2.1
4: C1-C2-O3-H15 -2°; C1-C2-C4-O5 -4°; C2-C4-O5-C6 -79°; C4-O5-C6-C7 168°; C6-C7-C8-C9 3° | 3.5
5: C1-C2-O3-H15 161°; C1-C2-C4-O5 -139°; C2-C4-O5-C6 -165°; C4-O5-C6-C7 -178°; C6-C7-C8-C9 5° | 5.0

**C=C(S)CO/C=C/CN**

1: C1-C2-S3-H12 161°; C1-C2-C4-O5 -139°; C2-C4-O5-C6 74°; C4-O5-C6-C7 1°; C6-C7-C8-N9 123° | 0.0
2: C1-C2-S3-H12 -164°; C1-C2-C4-O5 141°; C2-C4-O5-C6 -73°; C4-O5-C6-C7 1°; C6-C7-C8-N9 -115° | 0.1
3: C1-C2-S3-H12 -151°; C1-C2-C4-O5 128°; C2-C4-O5-C6 178°; C4-O5-C6-C7 1°; C6-C7-C8-N9 114° | 0.3
4: C1-C2-S3-H12 -162°; C1-C2-C4-O5 141°; C2-C4-O5-C6 -75°; C4-O5-C6-C7 2°; C6-C7-C8-N9 -11° | 3.6
5: C1-C2-S3-H12 -178°; C1-C2-C4-O5 -1°; C2-C4-O5-C6 -180°; C4-O5-C6-C7 -2°; C6-C7-C8-N9 -123° | 4.0

**C=C(S)CO/C=C/N(C)C**

1: C1-C2-S3-H13 160°; C1-C2-C4-O5 -133°; C2-C4-O5-C6 66°; C4-O5-C6-C7 142°; C6-C7-N8-C9 -138° | 0.0
2: C1-C2-S3-H13 152°; C1-C2-C4-O5 -130°; C2-C4-O5-C6 -177°; C4-O5-C6-C7 -5°; C6-C7-N8-C9 -6° | 1.3
3: C1-C2-S3-H13 -163°; C1-C2-C4-O5 143°; C2-C4-O5-C6 -76°; C4-O5-C6-C7 11°; C6-C7-N8-C9 6° | 1.7
4: C1-C2-S3-H13 -150°; C1-C2-C4-O5 -5°; C2-C4-O5-C6 -82°; C4-O5-C6-C7 8°; C6-C7-N8-C9 -5° | 4.4
5: C1-C2-S3-H13 153°; C1-C2-C4-O5 -129°; C2-C4-O5-C6 178°; C4-O5-C6-C7 133°; C6-C7-N8-C9 -5° | 5.3

**C=C(S)CO/C=C\N(C)C**

1: C1-C2-S3-H13 155°; C1-C2-C4-O5 -131°; C2-C4-O5-C6 68°; C4-O5-C6-C7 -166°; C6-C7-N8-C9 27° | 0.0
2: C1-C2-S3-H13 155°; C1-C2-C4-O5 -133°; C2-C4-O5-C6 66°; C4-O5-C6-C7 -173°; C6-C7-N8-C9 -173° | 1.0
3: C1-C2-S3-H13 -154°; C1-C2-C4-O5 130°; C2-C4-O5-C6 171°; C4-O5-C6-C7 144°; C6-C7-N8-C9 11° | 4.7
4: C1-C2-S3-H13 162°; C1-C2-C4-O5 -129°; C2-C4-O5-C6 63°; C4-O5-C6-C7 56°; C6-C7-N8-C9 56° | 5.8
5: C1-C2-S3-H13 159°; C1-C2-C4-O5 -121°; C2-C4-O5-C6 -102°; C4-O5-C6-C7 140°; C6-C7-N8-C9 16° | 6.4

**C=C(S)CO/C=C/S(C)(=O)=O**

1: C1-C2-S3-H14 -162°; C1-C2-C4-O5 139°; C2-C4-O5-C6 -72°; C4-O5-C6-C7 2°; C6-C7-S8-C9 -110° | 0.0
2: C1-C2-S3-H14 -150°; C1-C2-C4-O5 127°; C2-C4-O5-C6 178°; C4-O5-C6-C7 1°; C6-C7-S8-C9 -110° | 1.9
3: C1-C2-S3-H14 157°; C1-C2-C4-O5 -125°; C2-C4-O5-C6 70°; C4-O5-C6-C7 -175°; C6-C7-S8-C9 -111° | 3.8
4: C1-C2-S3-H14 -9°; C1-C2-C4-O5 -18°; C2-C4-O5-C6 -78°; C4-O5-C6-C7 3°; C6-C7-S8-C9 -112° | 5.6